Calculated conformers of C#Cn1nccc1C(=O)NC[P@@](C/C=N\O)C(=C)c1nnsn1 (isolated molecules, atoms numbered as in the SMILES, hydrogens last, machine-learned potential, ±0.4 kJ/mol):

| conformer | shape | energy above the lowest (kJ/mol) |
| --- | --- | --- |
| 1 | C6-C7-C8-O9 2°; C7-C8-N10-C11 179°; C8-N10-C11-P12 85°; N10-C11-P12-C13 -10°; C11-P12-C13-C14 69° | 0.0 |
| 2 | C6-C7-C8-O9 -161°; C7-C8-N10-C11 -174°; C8-N10-C11-P12 98°; N10-C11-P12-C13 -36°; C11-P12-C13-C14 77°; hydrogen bond N10-H···N20 2.04 Å | 2.1 |
| 3 | C6-C7-C8-O9 19°; C7-C8-N10-C11 -174°; C8-N10-C11-P12 116°; N10-C11-P12-C13 -46°; C11-P12-C13-C14 176° | 6.7 |
| 4 | C6-C7-C8-O9 5°; C7-C8-N10-C11 -179°; C8-N10-C11-P12 92°; N10-C11-P12-C13 94°; C11-P12-C13-C14 -66° | 8.1 |
| 5 | C6-C7-C8-O9 -148°; C7-C8-N10-C11 -177°; C8-N10-C11-P12 127°; N10-C11-P12-C13 174°; C11-P12-C13-C14 54° | 10.3 |